Computed bond dissociation enthalpies (isolated molecules, 298.15 K, some bonds left out, ±2 kJ/mol)

CC(C[N+](=O)[O-])c1nccc(Br)c1N:

| bond | radicals formed | bond dissociation enthalpy (kJ/mol) |
| --- | --- | --- |
| C-C | [CH3] + Nc1c(Br)ccnc1[CH]C[N+](=O)[O-] | 331.7 |
| C-C | C[CH]c1nccc(Br)c1N + [CH2][N+](=O)[O-] | 332.1 |
| C-Br | CC(C[N+](=O)[O-])c1ncc[c]c1N + [Br] | 346.2 |
| C-H | C[C](C[N+](=O)[O-])c1nccc(Br)c1N + [H] | 381.9 |
| N-H | CC(C[N+](=O)[O-])c1nccc(Br)c1[NH] + [H] | 389.3 |
| C-H | CC([CH][N+](=O)[O-])c1nccc(Br)c1N + [H] | 403.7 |
| C-C | C[CH]C[N+](=O)[O-] + Nc1[c]nccc1Br | 413.6 |
| C-H | [CH2]C(C[N+](=O)[O-])c1nccc(Br)c1N + [H] | 429.5 |
| C-N | CC(C[N+](=O)[O-])c1[c]c(Br)ccn1 + [NH2] | 454.1 |
| C-H | CC(C[N+](=O)[O-])c1n[c]cc(Br)c1N + [H] | 454.3 |
| C-H | CC(C[N+](=O)[O-])c1nc[c]c(Br)c1N + [H] | 477.5 |

OCCNc1cccc(Cl)c1:

| bond | radicals formed | bond dissociation enthalpy (kJ/mol) |
| --- | --- | --- |
| C-N | [CH2]CO + [NH]c1cccc(Cl)c1 | 315.9 |
| C-C | [CH2]O + [CH2]Nc1cccc(Cl)c1 | 331.2 |
| N-H | OCC[N]c1cccc(Cl)c1 + [H] | 368.3 |
| C-H | OC[CH]Nc1cccc(Cl)c1 + [H] | 377.4 |
| C-H | O[CH]CNc1cccc(Cl)c1 + [H] | 397.1 |
| C-O | [OH] + [CH2]CNc1cccc(Cl)c1 | 399.7 |
| C-Cl | OCCNc1c[c]ccc1 + [Cl] | 406.5 |
| C-N | [NH]CCO + Clc1c[c]ccc1 | 420.1 |
| O-H | [O]CCNc1cccc(Cl)c1 + [H] | 442.2 |
| C-H | OCCNc1c[c]cc(Cl)c1 + [H] | 470.8 |
| C-H | OCCNc1[c]ccc(Cl)c1 + [H] | 474.7 |
| C-H | OCCNc1[c]c(Cl)ccc1 + [H] | 477.8 |
| C-H | OCCNc1cc[c]c(Cl)c1 + [H] | 483.1 |

C#CC1CCCC(N(C)C)C1:

| bond | radicals formed | bond dissociation enthalpy (kJ/mol) |
| --- | --- | --- |
| C-N | C#CC1CCCC([N]C)C1 + [CH3] | 321.3 |
| C-N | C#CC1C[CH]CCC1 + C[N]C | 324.5 |
| C-H | C#C[C]1CCCC(N(C)C)C1 + [H] | 365.6 |
| C-H | C#CC1CCCC(N([CH2])C)C1 + [H] | 382.7 |
| C-H | C#CC1CCC[C](N(C)C)C1 + [H] | 385.5 |
| C-H | C#CC1CC[CH]C(N(C)C)C1 + [H] | 414.8 |
| C-H | C#CC1C[CH]CC(N(C)C)C1 + [H] | 415.0 |
| C-H | C#CC1[CH]C(N(C)C)CCC1 + [H] | 417.9 |
| C-H | C#CC1[CH]CCC(N(C)C)C1 + [H] | 420.0 |
| C-C | [C]#C + CN(C)C1C[CH]CCC1 | 521.5 |
| C-H | [C]#CC1CCCC(N(C)C)C1 + [H] | 556.0 |

CS(=O)(=O)c1ccon1:

| bond | radicals formed | bond dissociation enthalpy (kJ/mol) |
| --- | --- | --- |
| C-S | [CH3] + O=[S](=O)c1ccon1 | 318.0 |
| C-S | C[S](=O)=O + [c]1ccon1 | 342.0 |
| C-H | [CH2]S(=O)(=O)c1ccon1 + [H] | 440.2 |
| C-H | CS(=O)(=O)c1c[c]on1 + [H] | 501.2 |
| C-H | CS(=O)(=O)c1[c]con1 + [H] | 517.3 |

COc1cccc(OCC(C)=O)c1:

| bond | radicals formed | bond dissociation enthalpy (kJ/mol) |
| --- | --- | --- |
| C-O | COc1cccc([O])c1 + [CH2]C(C)=O | 245.8 |
| C-O | [CH3] + CC(=O)COc1cccc([O])c1 | 272.2 |
| C-C | [CH2]Oc1cccc(OC)c1 + C[C]=O | 336.4 |
| C-C | COc1cccc(OC[C]=O)c1 + [CH3] | 360.5 |
| C-H | COc1cccc(O[CH]C(C)=O)c1 + [H] | 362.6 |
| C-H | [CH2]C(=O)COc1cccc(OC)c1 + [H] | 401.5 |
| C-H | [CH2]Oc1cccc(OCC(C)=O)c1 + [H] | 409.4 |
| C-O | COc1c[c]ccc1 + CC(=O)C[O] | 423.7 |
| C-O | C[O] + CC(=O)COc1c[c]ccc1 | 427.7 |
| C-H | COc1[c]c(OCC(C)=O)ccc1 + [H] | 471.6 |
| C-H | COc1c[c]cc(OCC(C)=O)c1 + [H] | 471.6 |
| C-H | COc1cc[c]c(OCC(C)=O)c1 + [H] | 476.4 |
| C-H | COc1[c]ccc(OCC(C)=O)c1 + [H] | 478.0 |